## Conformers, computed (gas phase, atoms numbered as in the SMILES, hydrogens last, ±0.4 kJ/mol)

### CN/C=C(\Cn1cnc(C(=O)O)n1)c1ncnc(C(=O)OC)n1

conformer: shape | ΔE (kJ/mol)
1: C1-N2-C3-C4 -175°; C3-C4-C5-N6 81°; C4-C5-N6-C7 92°; N8-C9-C10-O11 -178°; C9-C10-O12-H32 0°; hydrogen bond N2-H···N13 2.20 Å; hydrogen bond O12-H···N8 2.10 Å | 0.00
2: C1-N2-C3-C4 177°; C3-C4-C5-N6 -79°; C4-C5-N6-C7 -94°; N8-C9-C10-O11 174°; C9-C10-O12-H32 179°; hydrogen bond N2-H···N13 2.14 Å | 9.16
3: C1-N2-C3-C4 177°; C3-C4-C5-N6 -79°; C4-C5-N6-C7 -93°; N8-C9-C10-O11 174°; C9-C10-O12-H32 180°; hydrogen bond N2-H···N13 2.15 Å | 12.04
4: C1-N2-C3-C4 -174°; C3-C4-C5-N6 81°; C4-C5-N6-C7 93°; N8-C9-C10-O11 3°; C9-C10-O12-H32 -180°; hydrogen bond N2-H···N13 2.19 Å | 12.35
5: C1-N2-C3-C4 -179°; C3-C4-C5-N6 76°; C4-C5-N6-C7 96°; N8-C9-C10-O11 -176°; C9-C10-O12-H32 -180°; hydrogen bond N2-H···N13 2.07 Å | 14.59

### CN/C=C(/N)[C@@H]1O[C@@H](O)[C@H](NC)[C@H]1NC(C)=O

1: C1-N2-C3-C4 176°; C3-C4-N5-H23 126°; C3-C4-C6-O7 -150°; O7-C8-O9-H27 -55°; C8-C10-N11-C12 67°; hydrogen bond N2-H···O17 1.97 Å; hydrogen bond N14-H···O9 2.26 Å | 0.00
2: C1-N2-C3-C4 130°; C3-C4-N5-H23 143°; C3-C4-C6-O7 -146°; O7-C8-O9-H27 83°; C8-C10-N11-C12 71°; hydrogen bond O9-H···O17 1.82 Å | 9.96
3: C1-N2-C3-C4 143°; C3-C4-N5-H23 147°; C3-C4-C6-O7 -150°; O7-C8-O9-H27 -59°; C8-C10-N11-C12 75°; hydrogen bond N2-H···O17 2.28 Å | 17.02
4: C1-N2-C3-C4 135°; C3-C4-N5-H23 13°; C3-C4-C6-O7 -144°; O7-C8-O9-H27 -61°; C8-C10-N11-C12 177° | 24.48